# Bond strengths, calculated (gas phase, 298.15 K, some bonds left out, ±0.5 kcal/mol)

## COC(C)CC1CC1

bond: radicals formed | bond dissociation enthalpy (kcal/mol)
C-O: methyl radical ([CH3]) + CC([O])CC1CC1 | 83.9
C-O: methoxy radical (C[O]) + C[CH]CC1CC1 | 86.4
C-C: CO[CH]CC1CC1 + methyl radical ([CH3]) | 86.5
C-C: C[CH]OC + [CH2]C1CC1 | 82.7
C-C: [CH2]C(C)OC + [CH]1CC1 | 99.7
C-H: [CH2]OC(C)CC1CC1 + hydrogen atom ([H]) | 95.4
C-H: CO[C](C)CC1CC1 + hydrogen atom ([H]) | 95.4
C-H: [CH2]C(CC1CC1)OC + hydrogen atom ([H]) | 101.8
C-H: COC(C)[CH]C1CC1 + hydrogen atom ([H]) | 96.9
C-H: COC(C)C[C]1CC1 + hydrogen atom ([H]) | 106.3
C-H: COC(C)CC1[CH]C1 + hydrogen atom ([H]) | 108.8

## CC(=O)CC=NCC=O

C-C: methyl radical ([CH3]) + O=[C]CC=NCC=O | 85.3
C-C: acetyl radical (C[C]=O) + [CH2]C=NCC=O | 71.8
C-C: [CH2]C(C)=O + [CH]=NCC=O | 84.9
C-N: CC(=O)CC=[N] + [CH2]C=O | 67.3
C-C: [CH2]N=CCC(C)=O + formyl radical ([CH]=O) | 70.5
C-H: [CH2]C(=O)CC=NCC=O + hydrogen atom ([H]) | 96.1
C-H: CC(=O)[CH]C=NCC=O + hydrogen atom ([H]) | 85.2
C-H: CC(=O)C[C]=NCC=O + hydrogen atom ([H]) | 97.3
C-H: CC(=O)CC=N[CH]C=O + hydrogen atom ([H]) | 82.3
C-H: CC(=O)CC=NC[C]=O + hydrogen atom ([H]) | 89.7

## SC1CN(Br)CCO1

C-S: sulfanyl radical ([SH]) + BrN1C[CH]OCC1 | 72.8
Br-N: SC1C[N]CCO1 + bromine atom ([Br]) | 47.7
S-H: [S]C1CN(Br)CCO1 + hydrogen atom ([H]) | 87.6
C-H: S[C]1CN(Br)CCO1 + hydrogen atom ([H]) | 93.7
C-H: SC1CN(Br)C[CH]O1 + hydrogen atom ([H]) | 97.2

## COC(NC(=O)c1ccccc1)C(F)(F)F

C-O: methyl radical ([CH3]) + [O]C(NC(=O)c1ccccc1)C(F)(F)F | 87.2
C-O: methoxy radical (C[O]) + O=C(N[CH]C(F)(F)F)c1ccccc1 | 82.0
C-N: CO[CH]C(F)(F)F + [NH]C(=O)c1ccccc1 | 94.0
C-N: COC([NH])C(F)(F)F + O=[C]c1ccccc1 | 98.0
C-C: COC(N[C]=O)C(F)(F)F + phenyl radical ([c]1ccccc1) | 102.1
C-C: CO[CH]NC(=O)c1ccccc1 + F[C](F)F | 92.1
C-F: COC(NC(=O)c1ccccc1)[C](F)F + fluorine atom ([F]) | 127.4
C-H: [CH2]OC(NC(=O)c1ccccc1)C(F)(F)F + hydrogen atom ([H]) | 97.9
C-H: CO[C](NC(=O)c1ccccc1)C(F)(F)F + hydrogen atom ([H]) | 98.6
N-H: COC([N]C(=O)c1ccccc1)C(F)(F)F + hydrogen atom ([H]) | 109.3
C-H: COC(NC(=O)c1[c]cccc1)C(F)(F)F + hydrogen atom ([H]) | 110.6
C-H: COC(NC(=O)c1c[c]ccc1)C(F)(F)F + hydrogen atom ([H]) | 113.2
C-H: COC(NC(=O)c1cc[c]cc1)C(F)(F)F + hydrogen atom ([H]) | 113.1

## CC(=O)C=[O+][O-]

C-C: methyl radical ([CH3]) + O=[C]C=[O+][O-] | 68.6
C-H: [CH2]C(=O)C=[O+][O-] + hydrogen atom ([H]) | 96.3
C-H: CC(=O)[C]=[O+][O-] + hydrogen atom ([H]) | 114.0

## C#CC1CCN(CN)C(=O)C1

C-C: [C]#C + NCN1CC[CH]CC1=O | 123.7
C-N: C#CC1CC[N]C(=O)C1 + [CH2]N | 89.9
C-N: C#CC1CCN([CH2])C(=O)C1 + amino radical ([NH2]) | 82.7
C-H: [C]#CC1CCN(CN)C(=O)C1 + hydrogen atom ([H]) | 133.2
C-H: C#C[C]1CCN(CN)C(=O)C1 + hydrogen atom ([H]) | 87.4
C-H: C#CC1[CH]CN(CN)C(=O)C1 + hydrogen atom ([H]) | 101.1
C-H: C#CC1C[CH]N(CN)C(=O)C1 + hydrogen atom ([H]) | 90.5
C-H: C#CC1CCN([CH]N)C(=O)C1 + hydrogen atom ([H]) | 91.7
N-H: C#CC1CCN(C[NH])C(=O)C1 + hydrogen atom ([H]) | 101.6
C-H: C#CC1[CH]C(=O)N(CN)CC1 + hydrogen atom ([H]) | 95.5

## O=C(O)CC1CCN=N1

C-O: O=[C]CC1CCN=N1 + hydroxyl radical ([OH]) | 109.8
C-C: O=[C]O + [CH2]C1CCN=N1 | 93.4
C-C: [CH2]C(=O)O + [CH]1CCN=N1 | 73.0
O-H: [O]C(=O)CC1CCN=N1 + hydrogen atom ([H]) | 110.3
C-H: O=C(O)[CH]C1CCN=N1 + hydrogen atom ([H]) | 95.7
C-H: O=C(O)C[C]1CCN=N1 + hydrogen atom ([H]) | 84.1
C-H: O=C(O)CC1[CH]CN=N1 + hydrogen atom ([H]) | 98.8
C-H: O=C(O)CC1C[CH]N=N1 + hydrogen atom ([H]) | 86.0

## CC(=O)c1coc(C(C)=O)n1

C-C: methyl radical ([CH3]) + CC(=O)c1nc([C]=O)co1 | 88.3
C-C: acetyl radical (C[C]=O) + CC(=O)c1n[c]co1 | 104.8
C-C: CC(=O)c1co[c]n1 + acetyl radical (C[C]=O) | 103.1
C-C: CC(=O)c1coc([C]=O)n1 + methyl radical ([CH3]) | 89.4
C-H: [CH2]C(=O)c1coc(C(C)=O)n1 + hydrogen atom ([H]) | 95.7
C-H: CC(=O)c1[c]oc(C(C)=O)n1 + hydrogen atom ([H]) | 122.4
C-H: [CH2]C(=O)c1nc(C(C)=O)co1 + hydrogen atom ([H]) | 95.8